Computed reaction thermochemistry (gas phase, 298.15 K, ±2 kJ/mol)

{"reaction": "NC1NCCC1C=NO + ClCl ⇌ NC1NC(Cl)CC1C=NO + Cl", "type": "chlorination of a saturated carbon", "heat_of_reaction_kj_per_mol": -153.0}
{"reaction": "NC1NCCC1C=NO + C ⇌ C=NO + CC1CCNC1N", "type": "exchange of groups with methane", "heat_of_reaction_kj_per_mol": 31.6}
{"reaction": "NC1NCCC1C=NO + ClCl ⇌ NC1(Cl)NCCC1C=NO + Cl", "type": "chlorination of a saturated carbon", "heat_of_reaction_kj_per_mol": -162.1}
{"reaction": "N=C=NCC1CC1 + [H][H] ⇌ CCCCN=C=N", "type": "opening of the three-membered ring with hydrogen", "heat_of_reaction_kj_per_mol": -151.0}
{"reaction": "N=C=NCC1CC1 + [H][H] ⇌ CC(C)CN=C=N", "type": "opening of the three-membered ring with hydrogen", "heat_of_reaction_kj_per_mol": -160.5}
{"reaction": "N=C=NCC1CC1 + C ⇌ CC1CC1 + CN=C=N", "type": "exchange of groups with methane", "heat_of_reaction_kj_per_mol": 19.8}
{"reaction": "N=C=NCC1CC1 + ClCl ⇌ N=C=NCC1CC1Cl + Cl", "type": "chlorination of a saturated carbon", "heat_of_reaction_kj_per_mol": -117.9}
{"reaction": "N=C=NCC1CC1 + ClCl ⇌ N=C=NCC1(Cl)CC1 + Cl", "type": "chlorination of a saturated carbon", "heat_of_reaction_kj_per_mol": -125.5}
{"reaction": "N#CC1CCC(Cl)C1 + ClCl ⇌ N#CC1CC(Cl)CC1Cl + Cl", "type": "chlorination of a saturated carbon", "heat_of_reaction_kj_per_mol": -114.8}
{"reaction": "N#CC1CCC(Cl)C1 + ClCl ⇌ N#CC1CCC(Cl)(Cl)C1 + Cl", "type": "chlorination of a saturated carbon", "heat_of_reaction_kj_per_mol": -114.8}
{"reaction": "N#CC1CCC(Cl)C1 ⇌ N#CC1CC=CC1 + Cl", "type": "loss of hydrogen chloride", "heat_of_reaction_kj_per_mol": 59.3}
{"reaction": "N#CC1CCC(Cl)C1 ⇌ N#CC1C=CCC1 + Cl", "type": "loss of hydrogen chloride", "heat_of_reaction_kj_per_mol": 62.1}
{"reaction": "N#CC1CCC(Cl)C1 + C ⇌ C#N + CC1CCC(Cl)C1", "type": "exchange of groups with methane", "heat_of_reaction_kj_per_mol": 39.0}
{"reaction": "N#CC1CCC(Cl)C1 + O ⇌ N#CC1CCC(O)C1 + Cl", "type": "exchange of chlorine for hydroxyl", "heat_of_reaction_kj_per_mol": 20.4}
{"reaction": "N#CC1CCC(Cl)C1 + O ⇌ NC(=O)C1CCC(Cl)C1", "type": "addition of water to the C≡N bond", "heat_of_reaction_kj_per_mol": -76.3}
{"reaction": "C=C(O)CCC(C)=O + CO ⇌ C=C(O)CCC(C)(O)OC", "type": "addition of methanol to the carbonyl group", "heat_of_reaction_kj_per_mol": -24.7}
{"reaction": "C=C(O)CCC(C)=O + O ⇌ C=C(O)CCC(C)(O)O", "type": "hydration of the carbonyl group", "heat_of_reaction_kj_per_mol": -19.9}
{"reaction": "C=C(O)CCC(C)=O + ClCl ⇌ C=C(O)CCC(=O)CCl + Cl", "type": "chlorination of a saturated carbon", "heat_of_reaction_kj_per_mol": -99.1}
{"reaction": "C=C(O)CCC(C)=O + O ⇌ CC(=O)CCC(O)CO", "type": "addition of water to the C=C bond", "heat_of_reaction_kj_per_mol": -20.3}
{"reaction": "C=C(O)CCC(C)=O + Cl ⇌ CC(=O)CCC(C)(O)Cl", "type": "addition of hydrogen chloride to the C=C bond", "heat_of_reaction_kj_per_mol": -72.7}
{"reaction": "C=C(O)CCC(C)=O + Cl ⇌ CC(=O)CCC(O)CCl", "type": "addition of hydrogen chloride to the C=C bond", "heat_of_reaction_kj_per_mol": -40.2}
{"reaction": "C=C(O)CCC(C)=O + BrBr ⇌ CC(=O)CCC(O)(Br)CBr", "type": "addition of bromine to the C=C bond", "heat_of_reaction_kj_per_mol": -109.2}
{"reaction": "C=C(O)CCC(C)=O + C ⇌ C=C(C)O + CCC(C)=O", "type": "exchange of groups with methane", "heat_of_reaction_kj_per_mol": 17.1}